Calculated electron affinities of radicals (isolated molecules, 298.15 K, machine-learned potential, ±0.019 eV):

{"radical": "C=C(C)C=CC=C[NH]", "anion": "C=C(C)C=CC=C[NH-]", "electron_affinity_ev": 1.601}
{"radical": "C#CC=CC=C[NH]", "anion": "C#CC=CC=C[NH-]", "electron_affinity_ev": 1.822}
{"radical": "[C]#CC=CC=CN", "anion": "[C-]#CC=CC=CN", "electron_affinity_ev": 2.853}
{"radical": "O=CC=CC=C[S]", "anion": "O=CC=CC=C[S-]", "electron_affinity_ev": 2.978}
{"radical": "[O]B(O)C=CC=CC=O", "anion": "O=CC=CC=CB([O-])O", "electron_affinity_ev": 3.686}